## Calculated isomers (gas phase, 298.15 K, ±0.2 kcal/mol)

### C10H7NOS

isomer: relative enthalpy (kcal/mol)
C=C/C=C(/C(=O)C#N)c1cccs1: 0.0
C=C/C=C(\C(=O)C#N)c1cccs1: 3.9

### C7H11NO2

CCCC(=O)/N=C/[C@H]1CO1: 0.0
CCCC(=O)/N=C\[C@H]1CO1: 1.5